Computed bonds broken and formed (gas phase, 298.15 K, bond dissociation enthalpies in kcal/mol, ±0.6 kcal/mol)

CC(Cc1ccccc1)C[N+](=O)[O-] + hydrogen chloride (Cl) → CC(Cc1ccc(Cl)cc1)C[N+](=O)[O-] + hydrogen ([H][H])
Broken: C-H in CC(Cc1ccccc1)C[N+](=O)[O-] 112.9, Cl-H in hydrogen chloride (Cl) 103.0
Formed: C-Cl in CC(Cc1ccc(Cl)cc1)C[N+](=O)[O-] 97.1, H-H in hydrogen ([H][H]) 104.1
ΔH = 215.9 - 201.2 = 14.7 kcal/mol